Arch cut from silicon carbide, C18H56Si18, heated, 1.5 ps at each temperature, calculated

temperature (K),bonds left from before heating,pieces,outcome
300,100%,1,holds its shape
700,100%,1,holds its shape
1100,100%,1,holds its shape
1600,100%,1,bends but holds
2200,100%,1,bends but holds

---

Fish cut from silicon carbide, C15H36Si16, heated, 1.5 ps at each temperature

temperature (K)  bonds left from before heating  pieces  outcome
300              100%                            1       holds its shape
700              100%                            1       holds its shape
1100             100%                            1       holds its shape
1600             100%                            1       holds its shape
2200             100%                            1       holds its shape

---

Starfish cut from potassium bromide, K20Br20

Root-mean-square spreads of the atoms along three axes (Å): as cut 5.5 × 5.0 × 1.7, relaxed 4.5 × 3.2 × 2.1

Energy released: 19.8 eV, ±2%